# Enthalpies of isomers (calculated, gas phase, 298.15 K, machine-learned potential, ±0.3 kcal/mol)

## C15H26N2OSSi

isomer: ΔH relative to the lowest isomer listed (kcal/mol)
C[Si](C)(C)[C@@H]1CCCCC[C@@H]1NC(=O)Cc1cnsc1: 0.0
C[Si](C)(C)[C@@H]1CCCCC[C@H]1NC(=O)Cc1cnsc1: 1.8

## C13H16O

O[C@@H](/C=C/Cc1ccccc1)C1CC1: 0.0
O[C@@H](/C=C\Cc1ccccc1)C1CC1: 1.7

## C3H8BrNO

C[C@@](N)(O)CBr: 0.0
N[C@@H](Br)CCO: 6.4
NC[C@@H](Br)CO: 10.8
OCCNCBr: 14.5
NCCOCBr: 20.5